# Calculated isomers of C14H25N5O4S (isolated molecules, 298.15 K, ±0.015 eV)

isomer                                                        enthalpy above the lowest of these (eV)
CO[C@@H]1C[C@@H]2NCC[C@H](O)[C@@H]2C[C@]1(O)CNc1nsnc1N(C)O    0.450
CO[C@@H]1C[C@@H]2NCC[C@@H](O)[C@@H]2C[C@@]1(O)CNc1nsnc1N(C)O  0.412
CO[C@@H]1C[C@@H]2NCC[C@H](O)[C@H]2C[C@]1(O)CNc1nsnc1N(C)O     0.224
CO[C@@H]1C[C@H]2NCC[C@@H](O)[C@@H]2C[C@@]1(O)CNc1nsnc1N(C)O   0.000